# Reaction thermochemistry (computed, isolated molecules, 298.15 K, ±0.03 eV)

reaction	type	heat of reaction (eV)	Gibbs energy of reaction (eV)
O=C1CC(Cc2cccc([N+](=O)[O-])c2)CN1 + O -> O=C1CC(Cc2ccccc2)CN1 + O[N+](=O)[O-]	reverse of the nitration of the aromatic ring with nitric acid	1.316	1.242
O=C1CC(Cc2ccccc2)C(Cl)N1 + Cl -> O=C1CC(Cc2ccccc2)CN1 + ClCl	reverse of the chlorination of a saturated carbon	1.449	1.400
O=C1CC(Cc2cccc(Cl)c2)CN1 + Cl -> O=C1CC(Cc2ccccc2)CN1 + ClCl	reverse of the chlorination of the aromatic ring	1.278	1.246
O=C1CC(Cc2ccccc2Cl)CN1 + Cl -> O=C1CC(Cc2ccccc2)CN1 + ClCl	reverse of the chlorination of the aromatic ring	1.293	1.258
CC1CNC(=O)C1 + Cc1ccccc1 -> O=C1CC(Cc2ccccc2)CN1 + C	reverse of the exchange of groups with methane	-0.141	-0.016
O=C1CC(Cc2ccccc2[N+](=O)[O-])CN1 + O -> O=C1CC(Cc2ccccc2)CN1 + O[N+](=O)[O-]	reverse of the nitration of the aromatic ring with nitric acid	1.219	1.129
O=C1NCC(Cc2ccccc2)C1Cl + Cl -> O=C1CC(Cc2ccccc2)CN1 + ClCl	reverse of the chlorination of a saturated carbon	1.190	1.145